Computed enthalpies of isomers (gas phase, 298.15 K)

**C8H10N6OS (±3 kJ/mol)**

isomer: ΔH relative to the lowest isomer listed (kJ/mol)
- NNCSc1c[nH]c(/N=C/c2ccon2)n1: 184.4
- CO[C@H](c1cncc(CN)n1)c1nnns1: 131.0
- CC(C)N(C(=O)c1nncs1)c1cn[nH]n1: 47.4
- CO[C@](C)(N)c1nc(S)c2nncnc2n1: 41.5
- CCOc1ncnc(CNc2csnn2)n1: 0.0

**C15H13NO2 (±1.2 kJ/mol)**

- O=C(/C=C\c1ccccc1)OCc1ccncc1: 14.3
- O=C(/C=C/c1ccccc1)OCc1ccncc1: 0.0

**C12H13FN4OS (±3 kJ/mol)**

- F/C(=N\C1CCC1)c1[nH]ccc1CSc1cnno1: 94.8
- CNCc1cnc(Oc2cccnn2)cc1SCF: 0.0